**Conformers, computed (isolated molecules, atoms numbered as in the SMILES, hydrogens last, machine-learned potential, ±0.4 kJ/mol)**

**CC(C)[C@@H]1c2nccc(N)c2[C@@H]1O[C@H]1CN[C@H]2CCS[C@H]2C1**

| conformer | shape | relative energy (kJ/mol) |
| --- | --- | --- |
| 1 | C1-C2-C4-C5 -64°; C8-C9-N10-H33 21°; C11-C12-O13-C14 127°; C12-O13-C14-C15 169°; O13 on C14 equatorial; C18 on C17 axial; S20 on C21 equatorial | 0.00 |
| 2 | C1-C2-C4-C5 174°; C8-C9-N10-H33 158°; C11-C12-O13-C14 69°; C12-O13-C14-C15 138°; O13 on C14 equatorial; C18 on C17 axial; S20 on C21 equatorial | 2.58 |
| 3 | C1-C2-C4-C5 -64°; C8-C9-N10-H33 -155°; C11-C12-O13-C14 91°; C12-O13-C14-C15 98°; O13 on C14 equatorial; C18 on C17 axial; S20 on C21 equatorial | 4.23 |
| 4 | C1-C2-C4-C5 171°; C8-C9-N10-H33 -155°; C11-C12-O13-C14 103°; C12-O13-C14-C15 83°; O13 on C14 equatorial; C18 on C17 axial; S20 on C21 equatorial | 10.76 |

**CCOC(C)(C)c1ncon1**

| conformer | shape | relative energy (kJ/mol) |
| --- | --- | --- |
| 1 | C1-C2-O3-C4 -169°; C2-O3-C4-C5 180°; O3-C4-C7-N8 55° | 0.00 |
| 2 | C1-C2-O3-C4 -173°; C2-O3-C4-C5 178°; O3-C4-C7-N8 -128° | 6.67 |
| 3 | C1-C2-O3-C4 -73°; C2-O3-C4-C5 -168°; O3-C4-C7-N8 53° | 9.24 |
| 4 | C1-C2-O3-C4 -177°; C2-O3-C4-C5 -57°; O3-C4-C7-N8 67° | 9.66 |

**CS[C@@H](CCl)c1ccccc1**

| conformer | shape | relative energy (kJ/mol) |
| --- | --- | --- |
| 1 | C1-S2-C3-C4 180°; S2-C3-C4-Cl5 -172°; S2-C3-C6-C7 -57° | 0.00 |
| 2 | C1-S2-C3-C4 72°; S2-C3-C4-Cl5 -173°; S2-C3-C6-C7 120° | 2.72 |
| 3 | C1-S2-C3-C4 -177°; S2-C3-C4-Cl5 -64°; S2-C3-C6-C7 -54° | 3.17 |
| 4 | C1-S2-C3-C4 169°; S2-C3-C4-Cl5 61°; S2-C3-C6-C7 138° | 6.03 |
| 5 | C1-S2-C3-C4 -71°; S2-C3-C4-Cl5 -65°; S2-C3-C6-C7 79° | 8.78 |

**C1N[C@@H]2CC[C@@H]3CN[C@H]3[C@@H]2S1**

| conformer | shape | relative energy (kJ/mol) |
| --- | --- | --- |
| 1 | N2 on C3 axial; C7 on C6 equatorial; N8 on C9 equatorial; S11 on C10 equatorial | 0.00 |
| 2 | differs in other angles | 9.25 |
| 3 | differs in other angles | 25.16 |

**C1N[C@@H]2CC[C@H]3CN[C@@H]3[C@@H]2S1**

| conformer | shape | relative energy (kJ/mol) |
| --- | --- | --- |
| 1 | N2 on C3 equatorial; C7 on C6 equatorial; N8 on C9 equatorial; S11 on C10 axial | 0.00 |
| 2 | differs in other angles | 5.50 |
| 3 | N2 on C3 equatorial; C7 on C6 equatorial; N8 on C9 equatorial; S11 on C10 axial | 7.02 |
| 4 | differs in other angles | 17.81 |
| 5 | differs in other angles | 21.78 |

**C1N[C@@H]2CC[C@H]3CN[C@@H]3[C@H]2S1**

| conformer | shape | relative energy (kJ/mol) |
| --- | --- | --- |
| 1 | N2 on C3 equatorial; C7 on C6 equatorial; N8 on C9 equatorial; S11 on C10 equatorial | 0.00 |
| 2 | N2 on C3 equatorial; C7 on C6 equatorial; N8 on C9 equatorial; S11 on C10 equatorial | 13.91 |